Geometry, calculated (gas phase, Å, at the energy minimum):

19
C7H9N3
H 2.0215 0.3124 1.5645
H 0.7465 -1.1808 -1.5897
N -1.0291 -0.3946 0.3044
H -0.2426 1.2203 1.4233
H 1.4905 -1.2309 0.8610
C 0.6075 -0.1020 -1.4658
C -0.1034 0.1393 1.3048
N 3.9263 0.5936 -1.1805
H -4.4900 -0.5014 1.3544
C -3.4770 -0.4456 1.0465
C 2.8181 0.4932 -0.8456
C 1.3184 -0.1499 0.8758
H 0.8138 0.3937 -2.4113
C -0.8094 0.1868 -1.0208
H -0.3101 -0.3473 2.2550
C -2.3229 -0.4122 0.6967
H -1.5149 -0.2661 -1.7134
N 1.5359 0.4218 -0.4578
H -0.9790 1.2697 -1.0016

Structure: C#CN1CCN(C#N)CC1

21
C7H10N2O2
H 0.4237 -1.8376 -1.5520
C -0.8491 -0.1600 -1.1198
H 0.7777 -0.4816 2.3526
N -0.8621 0.9692 -0.2067
H 3.2495 -3.7201 1.0428
H -1.4673 0.0210 1.5533
H -0.9497 0.1988 -2.1376
O -1.5497 2.3392 -1.8542
H -1.6890 -0.8230 -0.8919
H -0.6104 1.5627 1.7554
C 0.4504 -0.9260 -0.9594
C 0.6578 -0.1304 1.3303
C -0.6406 0.6374 1.1886
N 0.6294 -1.2982 0.4454
H 1.5048 0.5200 1.0795
O -1.3979 3.1399 0.2432
C -1.2803 2.2141 -0.5300
C 2.5019 -2.9907 0.8603
C 1.6239 -2.1868 0.6621
H -1.8122 3.2595 -1.9596
H 1.2892 -0.3075 -1.3023

Structure: C#CN1CCN(C(=O)O)CC1

24
C8H12N2O2
H 1.7775 0.7993 -0.2573
H 2.0742 -1.6630 -0.7121
O 0.5835 2.6656 0.0946
H 0.0119 4.3966 1.0892
N -0.1895 0.5777 0.3799
N 0.1502 -2.1539 -0.0966
C 0.3073 4.0682 0.0967
H 1.2339 4.5438 -0.2047
C 1.1507 0.0461 0.2062
C -0.4748 1.9064 0.4497
H 1.5749 -0.2181 1.1804
H -1.8408 -2.3561 0.4681
C 0.2004 -3.3828 -0.6551
H -2.1278 0.1230 0.9312
C 0.2506 -4.4870 -1.1401
H 0.3060 -5.4719 -1.5289
H 0.7910 -0.9134 -1.6839
O -1.5496 2.3676 0.7667
H -0.8808 -0.6570 1.9232
C -1.1999 -1.5976 0.0248
H -1.5960 -1.3351 -0.9638
C 1.0947 -1.1921 -0.6672
H -0.4886 4.2998 -0.6059
C -1.1591 -0.3661 0.9052

Structure: C#CN1CCN(C(=O)OC)CC1

23
C8H12N2O
C -0.5351 -1.3439 0.6126
N 0.5468 -0.8412 -1.5090
C 0.6303 -1.0294 -2.8442
H 0.2581 -2.0337 0.9150
H 1.1363 1.5745 0.7651
H 0.0348 1.2067 -1.3837
H -1.4626 -1.6340 1.0963
C -0.6763 -1.3690 -0.8958
C -0.4727 1.9407 2.5385
H -1.1502 2.2439 3.3284
H 1.8571 -0.0393 0.7196
C -0.9035 0.5649 2.0836
C 0.9817 0.5529 0.4349
H -0.5196 2.6650 1.7266
H 0.5459 1.9285 2.9239
H 0.8181 -1.3819 -5.0754
C 0.7160 -1.2058 -4.0349
H -0.8179 -2.3886 -1.2467
N -0.2033 -0.0020 1.0563
C 0.8384 0.5252 -1.0761
H -1.5440 -0.7695 -1.1974
O -1.8441 -0.0060 2.6114
H 1.7655 0.8420 -1.5490

Structure: C#CN1CCN(C(C)=O)CC1

27
C9H16N2
H 2.8021 0.1700 -1.7215
H 1.8976 -1.6668 -0.3369
C 2.8785 0.1928 -0.6363
H -0.2433 1.0752 0.9877
H -0.8320 -1.3237 0.7603
C 1.7662 -0.6328 -0.0076
H -1.0108 1.5355 -1.9234
H -4.1653 0.6389 2.3896
C -1.2481 1.4686 -0.8613
H -2.6238 -1.5840 -0.8947
N 0.4591 -0.2319 -0.5437
H 2.8091 -1.0509 1.8369
H 2.8411 1.2314 -0.3077
H 3.8495 -0.2053 -0.3425
H -1.6316 2.4279 -0.5205
H 1.8402 0.4166 1.8954
C -2.9760 0.5230 0.4617
C -0.0024 1.0736 -0.0863
N -2.3105 0.4682 -0.7124
H -1.6040 -0.8490 -2.1475
C -0.5723 -1.2333 -0.3061
C -3.5961 0.5803 1.4971
C 1.8671 -0.6060 1.5182
H -0.2029 -2.2017 -0.6471
C -1.8269 -0.8670 -1.0803
H 0.7778 1.8141 -0.2587
H 1.0577 -1.1638 1.9878

Structure: C#CN1CCN(C(C)C)CC1

24
C8H14N2
C -0.6041 -2.1468 -1.7466
H 1.9193 0.5940 -0.1887
C 1.1609 -1.3973 -0.3496
H 1.6058 -1.7060 0.5970
C 0.9583 0.1075 -0.3477
C -0.1501 1.9358 0.7704
C 1.0938 2.6895 1.2044
H -2.0130 -2.1843 0.3568
H -1.9127 0.1231 1.3316
H 0.5740 0.4242 -1.3324
N 0.0411 0.4912 0.7199
H 1.8882 2.6366 0.4626
H 1.4708 2.2860 2.1427
C -1.0395 -2.2093 -2.8717
H -0.6715 -1.9961 1.5013
H -1.4188 -2.2916 -3.8582
C -1.0655 -1.6808 0.5347
H 1.8165 -1.6977 -1.1637
H -0.4993 2.3149 -0.2045
N -0.1100 -2.1145 -0.4897
H -0.9497 2.1258 1.4880
H -1.7067 0.1274 -0.4307
H 0.8550 3.7420 1.3505
C -1.2426 -0.1735 0.5236

Structure: C#CN1CCN(CC)CC1